Geometry of C#Cc1cc(CCO)on1, C7H7NO2, computed (gas phase, Å, at the energy minimum)

Rotational constants (GHz): 3.321, 0.721, 0.652

17
C#Cc1cc(CCO)on1
H -2.325 -0.676 -0.321
C -1.713 0.048 -0.856
N 1.168 1.748 0.520
C 2.170 0.545 2.312
H -2.126 -0.798 -2.788
H -2.316 0.935 -1.054
C 1.169 0.697 1.312
C 3.000 0.372 3.169
H -0.158 -1.110 1.507
C -1.255 -0.565 -2.179
C 0.091 -0.186 1.019
O -0.572 -1.788 -1.991
H 0.248 -1.606 -1.525
C -0.555 0.422 -0.005
H -0.639 0.153 -2.725
H 3.737 0.235 3.920
O 0.076 1.572 -0.317